**Electron affinities of radicals, calculated (isolated molecules, 298.15 K, machine-learned potential, ±2 kJ/mol)**

radical: anion | electron affinity (kJ/mol)
- [O]N=CC(CC1CCO1)c1ncns1: [O-]N=CC(CC1CCO1)c1ncns1 | 206